Enthalpies of isomers of C8H12O4 (calculated, isolated molecules, 298.15 K, from a machine-learned potential, ±2 kJ/mol)

isomer	relative enthalpy (kJ/mol)
CC(=O)O[C@H]1CO[C@@H](C(C)=O)C1	13.4
CC(=O)O[C@H]1C[C@@H](C(C)=O)CO1	0.0
COC(=O)[C@H]1CC[C@H](OC)C1=O	62.0